# Effects of one substituent, calculated (gas phase, 298.15 K, from a machine-learned potential, ±0.02 eV)

## Bond dissociation enthalpy

substituent  molecule                        product                                 bond dissociation enthalpy (eV)
tert-butyl   CC(=O)c1cccc2ccc(C(C)(C)C)cc12  CC(=O)c1c[c]cc2ccc(C(C)(C)C)cc12 + [H]  4.902
vinyl        C=Cc1ccc2cccc(C(C)=O)c2c1       C=Cc1ccc2c[c]cc(C(C)=O)c2c1 + [H]       4.906
chloro       CC(=O)c1cccc2ccc(Cl)cc12        CC(=O)c1c[c]cc2ccc(Cl)cc12 + [H]        4.911
fluoro       CC(=O)c1cccc2ccc(F)cc12         CC(=O)c1c[c]cc2ccc(F)cc12 + [H]         4.915
hydroxy      CC(=O)c1cccc2ccc(O)cc12         CC(=O)c1c[c]cc2ccc(O)cc12 + [H]         4.917

substituent    molecule                 product                           bond dissociation enthalpy (eV)
phenyl         CN(C)C1CN(c2ccccc2)CCO1  CN(C)C1CN(c2ccccc2)C[CH]O1 + [H]  4.198
hydroxymethyl  CN(C)C1CN(CO)CCO1        CN(C)C1CN(CO)C[CH]O1 + [H]        4.200
acetamido      CC(=O)NN1CCOC(N(C)C)C1   CC(=O)NN1C[CH]OC(N(C)C)C1 + [H]   4.201
fluoro         CN(C)C1CN(F)CCO1         CN(C)C1CN(F)C[CH]O1 + [H]         4.202
carboxy        CN(C)C1CN(C(=O)O)CCO1    CN(C)C1CN(C(=O)O)C[CH]O1 + [H]    4.210

## Deprotonation enthalpy

substituent      molecule                         product                          deprotonation enthalpy (eV)
methylsulfonyl   C#Cc1c[nH]c2cc(S(C)(=O)=O)ccc12  C#Cc1c[n-]c2cc(S(C)(=O)=O)ccc12  14.268
trifluoromethyl  C#Cc1c[nH]c2cc(C(F)(F)F)ccc12    C#Cc1c[n-]c2cc(C(F)(F)F)ccc12    14.409
carbamoyl        C#Cc1c[nH]c2cc(C(N)=O)ccc12      C#Cc1c[n-]c2cc(C(N)=O)ccc12      14.495
methylthio       C#Cc1c[nH]c2cc(SC)ccc12          C#Cc1c[n-]c2cc(SC)ccc12          14.599
H                C#Cc1c[nH]c2ccccc12              C#Cc1c[n-]c2ccccc12              14.787